Calculated conformers (gas phase, atoms numbered as in the SMILES, hydrogens last, from a machine-learned potential, ±0.1 kcal/mol)

CO[C@@]1(Br)N[C@@H]2CCCC[C@H]2C[C@@H]1C(N)=O:

| conformer | shape | ΔE (kcal/mol) |
| --- | --- | --- |
| 1 | C1-O2-C3-Br4 -76°; C12-C13-C14-N15 -179°; C13-C14-N15-H34 23°; hydrogen bond N15-H···O2 1.95 Å | 0.00 |
| 2 | C1-O2-C3-Br4 178°; C12-C13-C14-N15 -149°; C13-C14-N15-H34 16°; hydrogen bond N15-H···O2 2.01 Å | 2.30 |
| 3 | C1-O2-C3-Br4 -68°; C12-C13-C14-N15 -84°; C13-C14-N15-H34 -171°; hydrogen bond N15-H···N5 2.13 Å | 2.79 |
| 4 | C1-O2-C3-Br4 68°; C12-C13-C14-N15 -86°; C13-C14-N15-H34 -15°; hydrogen bond N15-H···N5 2.11 Å | 2.95 |

CO[C@@]1(Br)N[C@H]2CCCC[C@@H]2C[C@@H]1C(N)=O:

| conformer | shape | ΔE (kcal/mol) |
| --- | --- | --- |
| 1 | C1-O2-C3-Br4 -73°; C12-C13-C14-N15 -178°; C13-C14-N15-H34 172°; O2 on C3 equatorial; Br4 on C3 axial; C7 on C6 equatorial; C10 on C11 equatorial; C14 on C13 equatorial; N5 on C6 equatorial; C12 on C11 equatorial; hydrogen bond N15-H···O2 2.01 Å | 0.00 |
| 2 | C1-O2-C3-Br4 -66°; C12-C13-C14-N15 -179°; C13-C14-N15-H34 172°; O2 on C3 equatorial; Br4 on C3 axial; C7 on C6 equatorial; C10 on C11 equatorial; C14 on C13 equatorial; N5 on C6 equatorial; C12 on C11 equatorial; hydrogen bond N15-H···O2 2.03 Å | 3.62 |
| 3 | C1-O2-C3-Br4 173°; C12-C13-C14-N15 -48°; C13-C14-N15-H34 -26°; O2 on C3 equatorial; Br4 on C3 axial; C7 on C6 equatorial; C10 on C11 equatorial; C14 on C13 equatorial; N5 on C6 equatorial; C12 on C11 equatorial | 3.99 |
| 4 | C1-O2-C3-Br4 -68°; C12-C13-C14-N15 -85°; C13-C14-N15-H34 -12°; O2 on C3 equatorial; Br4 on C3 axial; C7 on C6 equatorial; C10 on C11 equatorial; C14 on C13 equatorial; N5 on C6 equatorial; C12 on C11 equatorial | 6.10 |

CO[C@@]1(C#N)C[C@@H](OCNN[Si](C)(C)C)Cc2ncnnc21:

| conformer | shape | ΔE (kcal/mol) |
| --- | --- | --- |
| 1 | C1-O2-C3-C4 40°; C6-C7-O8-C9 -76°; C7-O8-C9-N10 -157°; O8-C9-N10-N11 58°; C9-N10-N11-Si12 106° | 0.00 |
| 2 | C1-O2-C3-C4 41°; C6-C7-O8-C9 -169°; C7-O8-C9-N10 161°; O8-C9-N10-N11 -59°; C9-N10-N11-Si12 -105° | 0.09 |
| 3 | C1-O2-C3-C4 41°; C6-C7-O8-C9 -84°; C7-O8-C9-N10 -65°; O8-C9-N10-N11 100°; C9-N10-N11-Si12 -149° | 0.87 |
| 4 | C1-O2-C3-C4 59°; C6-C7-O8-C9 68°; C7-O8-C9-N10 -143°; O8-C9-N10-N11 60°; C9-N10-N11-Si12 106° | 1.17 |
| 5 | C1-O2-C3-C4 59°; C6-C7-O8-C9 -94°; C7-O8-C9-N10 66°; O8-C9-N10-N11 -172°; C9-N10-N11-Si12 136° | 3.19 |